Calculated geometry (gas phase, Å, at the energy minimum)

C[C@@H](CS(=O)(=O)[C@@H]1NCCC[C@@H]1N)c1cc2ccccc2o1, C16H22N2O3S:

Rotational constants (GHz): 0.382, 0.235, 0.176

44
C[C@@H](CS(=O)(=O)[C@@H]1NCCC[C@@H]1N)c1cc2ccccc2o1 C16H22N2O3S
C 2.944 -1.295 3.206
C 1.539 1.064 -2.153
H -2.947 -1.393 2.538
C -3.586 -0.123 0.913
C 3.024 -0.064 2.570
H 1.781 2.127 -2.138
H -1.873 1.985 0.663
H -3.601 -1.183 -1.384
H -0.623 -0.513 -0.136
N -2.861 -0.494 -1.418
C 2.608 0.024 1.239
H 3.394 0.806 3.094
H -1.360 0.514 2.481
C 2.131 -1.126 0.604
H -4.511 -0.662 0.694
H -2.920 -0.046 -2.325
H -0.217 1.195 -3.408
C 2.497 1.075 0.262
H 2.038 -0.677 -3.347
O -0.176 3.115 -0.942
H 2.003 0.838 -4.258
C -3.063 0.516 -0.376
H 3.258 -1.384 4.236
O -2.117 2.386 -2.314
C -1.715 1.165 -0.045
H 3.355 0.483 -3.176
N -0.742 0.258 0.514
C 2.464 -2.431 2.539
H -0.334 -0.086 -2.206
C 1.966 0.509 -0.843
S -1.008 2.062 -1.452
C 2.279 0.384 -3.307
C -1.239 -0.309 1.772
H 1.677 -3.232 0.686
H -3.759 1.296 -0.693
C 2.048 -2.366 1.214
C 0.031 0.927 -2.380
H 2.719 2.121 0.381
O 1.751 -0.842 -0.674
H -3.848 0.683 1.604
C -2.563 -1.041 1.579
H -0.471 -0.972 2.168
H 2.418 -3.374 3.063
H -2.390 -1.922 0.957

C[C@@H](CS(=O)(=O)[C@@H]1NCCC[C@H]1N)c1cc2ccccc2o1, C16H22N2O3S:

Rotational constants (GHz): 0.343, 0.265, 0.196

44
C[C@@H](CS(=O)(=O)[C@@H]1NCCC[C@H]1N)c1cc2ccccc2o1 C16H22N2O3S
H 1.783 4.461 -0.170
C -1.195 -1.537 1.951
N 0.152 -0.968 1.969
H 2.232 -1.996 -1.415
H 1.070 3.917 1.350
C -1.209 -2.966 1.428
H 1.297 1.372 2.028
N 1.281 -2.338 -1.355
C -3.667 1.009 -1.304
H -2.232 -3.344 1.380
C 0.453 1.482 -1.821
H 3.046 1.638 1.882
C -0.963 1.233 -1.906
H -4.723 0.914 -1.094
C -0.566 -3.012 0.049
O -0.490 2.095 0.138
H -0.659 -3.607 2.122
H 1.497 -3.043 0.667
C 2.139 1.376 1.336
H 2.827 4.002 1.180
C -1.485 1.631 -0.672
H -1.816 -0.902 1.312
C 1.922 2.325 0.154
H -3.860 0.175 -3.274
C 0.845 -2.425 0.033
C -3.173 0.590 -2.549
H -1.454 0.364 -3.822
H 2.748 2.191 -0.545
C -1.827 0.695 -2.864
H 1.211 1.260 -2.552
H -1.597 -1.478 2.962
C 1.899 3.767 0.661
O 3.138 -0.352 -0.362
H 0.735 -1.480 2.623
H 0.243 -0.373 -0.035
H -0.523 -4.036 -0.328
H -1.167 -2.433 -0.659
C 0.775 -1.026 0.660
S 2.419 -0.326 0.885
H 1.247 -3.255 -1.781
O 2.987 -0.986 2.031
H -3.189 1.863 0.629
C 0.677 1.984 -0.585
C -2.826 1.541 -0.335

C[C@@H](CS(=O)(=O)[C@H]1NCCC[C@H]1N)c1cc2ccccc2o1, C16H22N2O3S:

Rotational constants (GHz): 0.378, 0.224, 0.178

44
C[C@@H](CS(=O)(=O)[C@H]1NCCC[C@H]1N)c1cc2ccccc2o1 C16H22N2O3S
C 1.721 1.569 -0.743
C -1.392 -0.217 4.413
N 0.871 2.337 -1.651
C -2.123 -1.142 -1.500
C -2.038 0.241 1.800
H 1.087 2.081 -2.607
H -2.582 2.250 2.361
N 1.902 -0.606 0.374
H -1.201 -2.803 0.808
H -3.807 0.200 -1.745
C -1.875 1.036 4.010
H 1.070 3.323 -1.552
C 3.256 -0.824 -0.138
C -1.530 -1.788 0.950
C -1.977 -0.967 -0.029
C -2.210 1.290 2.687
C -1.229 -1.253 3.506
H 4.973 0.372 -0.629
C -3.550 -0.836 -1.958
C -1.136 -0.267 -2.275
H -1.141 -0.374 5.452
H 3.623 2.430 -1.217
O -2.298 0.279 0.460
S 0.583 -0.685 -2.008
H 3.254 -1.329 -1.112
H -3.648 -1.004 -3.030
H 3.772 -1.471 0.570
H -0.854 -2.215 3.826
H 1.439 -1.486 0.558
H -1.262 -0.407 -3.350
H 0.118 0.379 0.035
H -1.237 0.794 -2.045
C 3.177 1.434 -1.186
H 3.196 1.031 -2.199
H 4.032 0.962 0.741
C 1.074 0.209 -0.459
H 1.702 2.073 0.227
O 1.318 -0.176 -3.142
C 3.960 0.516 -0.254
H -1.989 1.821 4.745
O 0.652 -2.094 -1.709
H -4.261 -1.478 -1.441
C -1.559 -1.019 2.168
H -1.883 -2.184 -1.712

C[C@@H](CS(=O)(=O)N[C@@H]1CCCNNC1)[C@H]1CCc2[nH]cnc21, C14H25N5O2S:

Rotational constants (GHz): 0.369, 0.165, 0.124

47
C[C@@H](CS(=O)(=O)N[C@@H]1CCCNNC1)[C@H]1CCc2[nH]cnc21 C14H25N5O2S
H -0.103 4.255 3.025
H 1.815 -3.038 0.181
H 4.057 -2.946 0.351
H 0.252 -2.610 -2.343
H 1.471 0.190 -2.550
O -1.960 -2.897 -1.326
O -0.573 -2.402 0.667
H -4.428 -0.414 -0.434
C 0.439 3.055 1.366
C 2.341 -2.590 -0.662
C -3.557 1.712 2.115
N -0.174 2.156 0.624
H 2.459 -1.155 -3.086
N -0.371 3.573 2.341
H -3.182 1.790 -0.044
H -4.566 -0.668 1.308
C 1.524 -1.398 -1.153
H 5.149 -0.660 -2.712
C -2.570 -0.149 0.636
N 3.678 -2.216 -0.234
C -1.643 -0.387 -0.554
C -2.714 1.360 0.851
C 4.725 -0.651 -1.706
C -3.923 -0.824 0.443
C -2.950 2.980 2.786
H -2.988 2.915 3.873
H 5.464 -0.186 -1.051
C -1.578 2.937 2.211
H -3.482 3.887 2.489
S -1.031 -2.047 -0.645
C 2.208 -0.540 -2.214
N 0.229 -1.854 -1.671
H -2.134 -0.190 -1.507
H 4.240 -2.584 -2.116
C -1.439 2.087 1.165
H 1.314 -0.757 -0.294
H -0.757 0.243 -0.477
H -2.080 -0.561 1.523
H -3.810 -1.895 0.291
H -4.613 1.840 1.887
C 3.444 0.185 -1.686
H 2.378 -3.342 -1.470
N 4.582 -2.051 -1.322
H 1.464 3.363 1.255
H 3.241 0.517 -0.667
H -3.469 0.880 2.815
H 3.622 1.084 -2.278

C[C@@H](CS(=O)(=O)N[C@H]1CCCNNC1)[C@@H]1CCc2[nH]cnc21, C14H25N5O2S:

Rotational constants (GHz): 0.350, 0.202, 0.142

47
C[C@@H](CS(=O)(=O)N[C@H]1CCCNNC1)[C@@H]1CCc2[nH]cnc21 C14H25N5O2S
H -0.572 -0.814 1.904
H -4.139 -0.653 0.501
C 2.953 2.479 -1.088
S -1.839 1.543 -0.900
H 4.204 1.266 -2.443
H -0.182 -3.145 2.176
C 0.619 2.417 0.083
H -1.289 -4.865 0.751
C 4.036 1.395 -1.374
H 2.510 2.459 1.050
H -4.649 -2.920 0.276
N -3.711 -2.658 0.546
C -3.427 -1.330 0.021
C -2.003 -0.849 0.342
C 3.407 0.226 -0.700
N -2.848 -3.690 0.077
H -2.346 -4.204 1.992
H 0.917 4.351 -0.846
H 0.290 0.732 -1.256
C 2.101 2.018 0.135
H -2.434 -3.431 -0.815
H 2.304 2.549 -1.962
N -1.975 0.615 0.433
H -2.600 1.042 1.102
C -1.816 -3.963 1.071
H 0.015 2.299 -2.024
H -1.346 -1.096 -0.495
O -2.277 0.820 -2.055
H 0.165 2.027 0.997
C -1.390 -1.465 1.598
H -0.132 -2.765 0.468
C -0.087 1.742 -1.091
C -0.805 -2.851 1.327
N 3.585 -1.127 -0.562
H -0.579 4.224 0.079
H -3.581 -1.247 -1.061
H 4.993 1.655 -0.917
H 2.525 -2.582 0.600
H 3.395 3.461 -0.933
C 2.628 -1.546 0.324
H 0.972 4.377 0.917
C 0.468 3.934 0.057
N 1.875 -0.559 0.765
C 2.376 0.547 0.118
H -2.129 -1.505 2.401
O -2.432 2.801 -0.559
H 4.251 -1.714 -1.029

C[C@@H](CS(=O)(=O)N[C@@H]1CO[C@H]2CCCCC[C@@H]2C1)c1ccc[nH]1, C17H28N2O3S:

Rotational constants (GHz): 0.426, 0.112, 0.105

51
C[C@@H](CS(=O)(=O)N[C@@H]1CO[C@H]2CCCCC[C@@H]2C1)c1ccc[nH]1 C17H28N2O3S
H 0.453 -0.405 0.716
C -2.049 1.464 4.875
C 0.610 -2.879 -4.524
H -1.487 -2.642 -4.936
H 2.793 -0.292 -1.217
H 2.134 1.869 -0.157
O 1.924 0.203 2.620
H -0.793 0.929 -0.907
C -1.018 1.239 3.988
O 1.653 -2.011 -1.111
H -0.856 -1.552 -1.145
H -0.426 -1.982 -6.160
N 1.517 1.352 0.455
H -2.113 -1.486 -3.040
H 1.546 -2.405 -4.833
C 0.075 0.363 -1.252
C 2.143 -0.833 -0.512
H -1.465 -0.143 -5.117
H 1.086 2.723 3.752
C -0.793 -0.223 5.673
C 0.637 -3.040 -3.007
H -2.820 2.207 4.771
H -1.860 0.229 -2.868
H 1.530 -1.095 -2.935
H 0.601 -3.868 -4.985
C 0.749 2.529 2.733
H -0.711 1.198 1.887
O 3.218 2.244 2.013
H 2.735 -1.130 0.351
C -0.355 -0.947 -1.908
H 0.171 -0.115 -4.512
C -0.669 1.927 2.703
H -2.688 2.621 2.346
H 0.594 0.986 -1.992
H -1.451 3.471 1.414
C -1.342 -0.713 -3.063
C -1.905 0.535 5.942
H 0.572 -0.136 4.044
N -0.265 0.209 4.487
C -1.679 3.025 2.381
C 1.007 0.089 -0.082
C -0.561 -2.076 -5.081
H -2.542 0.436 6.804
C 0.901 -1.727 -2.289
S 1.998 1.502 2.010
H 1.444 -3.720 -2.734
C -0.763 -0.684 -4.480
H 0.803 3.459 2.168
H -0.294 -3.485 -2.645
H -1.651 3.809 3.138
H -0.337 -1.026 6.222